**Enthalpies of isomers (calculated, gas phase, 298.15 K)**

C9H10O2 (±0.2 kcal/mol)

isomer                               enthalpy above the lowest of these (kcal/mol)
COC(=O)[C@H]1[C@@H]2C=CC=C[C@@H]21   0.0
COC(=O)[C@@H]1[C@@H]2C=CC=C[C@@H]21  6.6

C15H29NO2SSi (±0.3 kcal/mol)

isomer                                                  enthalpy above the lowest of these (kcal/mol)
C=CC[Si](C)(C)[C@@H]1CC[C@@H](NO)S[C@@H]2CCCCO[C@@H]12  0.0
C=CC[Si](C)(C)[C@@H]1CC[C@@H](NO)S[C@H]2CCCCO[C@@H]21   0.5
C=CC[Si](C)(C)[C@@H]1CC[C@@H](NO)S[C@@H]2CCCCO[C@H]12   1.3
C=CC[Si](C)(C)[C@@H]1CC[C@@H](NO)S[C@H]2CCCCO[C@H]21    2.1

C11H12ClNO3 (±0.7 kcal/mol)

isomer                                    enthalpy above the lowest of these (kcal/mol)
CC(=O)NCOC(=O)Cc1ccc(Cl)cc1               0.0
O=CN(CCC(=O)O)Cc1ccc(Cl)cc1               3.5
CC(=O)OCC(=O)NCc1ccc(Cl)cc1               5.1
Nc1ccc(CC(=O)OC(=O)CCCl)cc1               5.8
CC(=O)C[C@@H](Cl)Cc1ccc([N+](=O)[O-])cc1  76.6
CC(=O)[C@@H](Cl)CCc1ccc([N+](=O)[O-])cc1  79.1
O=CC[C@@H](CCl)Cc1ccc([N+](=O)[O-])cc1    83.8
O=CC[C@@H](CCCl)c1ccc([N+](=O)[O-])cc1    85.8

C12H13NO (±0.2 kcal/mol)

isomer                         enthalpy above the lowest of these (kcal/mol)
O=C[C@@H](/C=C\C1CC1)c1ccncc1  0.0
O=C[C@@H](/C=C/C1CC1)c1ccncc1  0.1

C9H10O3S (±0.2 kcal/mol)

isomer                   enthalpy above the lowest of these (kcal/mol)
O=C(/C=C(\O)CO)Cc1cccs1  0.0
O=C(/C=C(/O)CO)Cc1cccs1  6.4

C5H12N4O (±0.2 kcal/mol)

isomer                     enthalpy above the lowest of these (kcal/mol)
CN[C@@H]1NCN[C@@H]1/C=N\O  0.0
CN[C@@H]1NCN[C@H]1/C=N/O   0.2
CN[C@@H]1NCN[C@@H]1/C=N/O  1.1
CN[C@@H]1NCN[C@H]1/C=N\O   1.3

C12H15N (±0.6 kcal/mol)

isomer                   enthalpy above the lowest of these (kcal/mol)
CCC1=CCC[C@@H]1c1ccncc1  0.0
NCC1=CCC[C@@H]1c1ccccc1  0.7

C12H9FO (±0.2 kcal/mol)

isomer                          enthalpy above the lowest of these (kcal/mol)
C#C[C@@H](C=O)/C=C/c1ccc(F)cc1  0.0
C#C[C@@H](C=O)/C=C\c1ccc(F)cc1  1.9